## Electron affinities of radicals (calculated, gas phase, 298.15 K, machine-learned potential, ±2 kJ/mol)

radical,anion,electron affinity (kJ/mol)
[NH]CNCC1CC1,[NH-]CNCC1CC1,97.5
NC[N]CC1CC1,NC[N-]CC1CC1,100.3
[NH]c1cccnc1Cl,[NH-]c1cccnc1Cl,212.9
CC(C)[C]1C=CC=CC1=O,CC(C)[c-]1ccccc1=O,219.2
O=S(=O)(O)[CH]c1cccs1,O=S(=O)(O)[CH-]c1cccs1,223.5
[NH]C(=O)c1cccc(OCC2CC2)c1,[NH-]C(=O)c1cccc(OCC2CC2)c1,287.6
[C]#CC(CCc1ccccc1)=NC,[C-]#CC(CCc1ccccc1)=NC,352.7
[O]S(=O)(=O)Cc1cccs1,O=S(=O)([O-])Cc1cccs1,452.6